**Geometry and vibrations, calculated (gas phase, Å, at the energy minimum)**

**CC(C)c1cccc(CCl)c1, C10H13Cl**

24
C10H13Cl
C 2.2258 -0.6746 1.3308
C 1.0069 0.2099 1.5855
C 1.3840 1.6876 1.4969
C -0.1256 -0.1236 0.6427
C -1.3519 -0.5715 1.1299
C -2.3980 -0.8762 0.2643
C -2.2304 -0.7352 -1.1059
C -1.0113 -0.2892 -1.6133
C -0.8235 -0.1208 -3.0850
Cl -1.2656 1.5422 -3.6136
C 0.0272 0.0115 -0.7375
H 2.6370 -0.4886 0.3379
H 1.9668 -1.7306 1.3956
H 3.0088 -0.4653 2.0598
H 0.6496 0.0109 2.5987
H 2.1620 1.9283 2.2215
H 1.7650 1.9293 0.5040
H 0.5224 2.3256 1.6891
H -1.4881 -0.6842 2.1979
H -3.3416 -1.2244 0.6602
H -3.0419 -0.9666 -1.7833
H 0.2119 -0.2614 -3.3787
H -1.4586 -0.7934 -3.6526
H 0.9690 0.3605 -1.1448

Vibrational wavenumbers, cm⁻¹: 21, 35, 93, 132, 175, 234, 260, 274, 301, 325, 350, 457, 468, 543, 565, 622, 713, 725, 737, 815, 881, 914, 918, 926, 934, 955, 974, 994, 1018, 1092, 1110, 1140, 1165, 1173, 1190, 1213, 1268, 1295, 1320, 1346, 1351, 1384, 1403, 1422, 1481, 1492, 1496, 1497, 1510, 1513, 1529, 1639, 1657, 3032, 3033, 3036, 3097, 3105, 3110, 3116, 3118, 3160, 3163, 3171, 3179, 3200
Zero-point energy: 5.552 eV
Entropy at 298.15 K (vibrations below 60 cm^-1 counted as 60): 438.9 J/(mol K)
Rotational constants (GHz): 1.458, 0.551, 0.458

**CC(=O)NCC[C@@H](Br)C1CC1, C8H14BrNO**

25
C8H14BrNO
C -3.4136 -0.9520 0.4563
C -2.2952 -0.9035 -0.5550
O -2.3690 -0.2346 -1.5729
N -1.2065 -1.6625 -0.2732
C -0.0725 -1.7211 -1.1742
C 0.7976 -0.4702 -1.1278
C 1.1894 -0.0179 0.2625
Br 2.0989 -1.4850 1.2287
C 2.0680 1.1879 0.2643
C 2.1056 2.0676 1.4746
C 1.3888 2.5325 0.2379
H -3.1482 -1.4916 1.3627
H -4.2727 -1.4342 -0.0057
H -3.6997 0.0657 0.7084
H -1.1632 -2.1603 0.5964
H -0.4480 -1.8509 -2.1880
H 0.5128 -2.5968 -0.9041
H 0.2474 0.3575 -1.5808
H 1.6956 -0.6411 -1.7245
H 0.3039 0.1640 0.8692
H 2.9838 1.0877 -0.3025
H 3.0422 2.5394 1.7265
H 1.5057 1.7642 2.3205
H 0.3084 2.5425 0.2550
H 1.8407 3.3128 -0.3540

Vibrational wavenumbers, cm⁻¹: 24, 32, 52, 66, 81, 137, 147, 156, 260, 298, 310, 322, 418, 423, 438, 520, 613, 631, 664, 779, 797, 838, 882, 905, 930, 948, 984, 1011, 1053, 1060, 1068, 1078, 1116, 1133, 1144, 1179, 1199, 1203, 1224, 1269, 1279, 1301, 1336, 1386, 1405, 1412, 1436, 1475, 1476, 1479, 1482, 1495, 1518, 1556, 1741, 3043, 3057, 3074, 3089, 3102, 3132, 3140, 3144, 3148, 3150, 3170, 3232, 3245, 3661
Zero-point energy: 5.800 eV
Entropy at 298.15 K (vibrations below 60 cm^-1 counted as 60): 485.0 J/(mol K)
Rotational constants (GHz): 0.982, 0.486, 0.386